Calculated acidities (isolated molecules, 298.15 K, from a machine-learned potential, ±2 kJ/mol)

C#CN1C=CNC=C1

ion formed: atom | deprotonation enthalpy (kJ/mol)
C#CN1C=C[N-]C=C1: N | 1491.9
[C-]#CN1C=CNC=C1: C | 1573.5

C1=CN(C2CC2)C=CN1

C1=CN(C2CC2)C=C[N-]1: N | 1519.7

C1=CN(C2CO2)C=CN1

C1=CN(C2CO2)C=C[N-]1: N | 1498.8

C1=CN(c2ccco2)C=CN1

C1=CN(c2ccco2)C=C[N-]1: N | 1488.9

C1=CN(c2cccs2)C=CN1

C1=CN(c2cccs2)C=C[N-]1: N | 1470.6

CC#CN1C=CNC=C1

CC#CN1C=C[N-]C=C1: N | 1508.4

CC(=O)N1C=CNC=C1

CC(=O)N1C=C[N-]C=C1: N | 1471.8
[CH2-]C(=O)N1C=CNC=C1: C | 1544.7

CC(=O)ON1C=CNC=C1

[CH2-]C(=O)ON1C=CNC=C1: C | 1553.1

CC(C)N1C=CNC=C1

CC(C)N1C=C[N-]C=C1: N | 1515.8